Calculated conformers (gas phase, atoms numbered as in the SMILES, hydrogens last, from a machine-learned potential, ±0.1 kcal/mol)

CC[C@H]1CC[C@@H](B(O)O)[C@H](NS(=O)(=O)C2CCCCCCC2)N1:

| conformer | shape | energy above the lowest (kcal/mol) |
| --- | --- | --- |
| 1 | C1-C2-C3-C4 -60°; C5-C6-B7-O8 92°; C6-B7-O8-H35 -2°; C6-B7-O9-H36 -3°; C6-C10-N11-S12 173°; C2 on C3 equatorial; B7 on C6 axial; N11 on C10 axial; hydrogen bond O8-H···N23 1.94 Å; hydrogen bond N23-H···O13 2.25 Å | 0.00 |
| 2 | C1-C2-C3-C4 176°; C5-C6-B7-O8 -18°; C6-B7-O8-H35 -177°; C6-B7-O9-H36 178°; C6-C10-N11-S12 99°; C2 on C3 equatorial; B7 on C6 axial; N11 on C10 axial | 6.01 |
| 3 | C1-C2-C3-C4 67°; C5-C6-B7-O8 -98°; C6-B7-O8-H35 177°; C6-B7-O9-H36 -179°; C6-C10-N11-S12 157°; C2 on C3 axial; B7 on C6 equatorial; N11 on C10 equatorial | 6.38 |
| 4 | C1-C2-C3-C4 59°; C5-C6-B7-O8 -141°; C6-B7-O8-H35 -170°; C6-B7-O9-H36 172°; C6-C10-N11-S12 106° | 12.34 |

CC[C@H]1CC[C@@H](B(O)O)[C@@H](NS(=O)(=O)C2CCCCCCC2)N1:

| conformer | shape | energy above the lowest (kcal/mol) |
| --- | --- | --- |
| 1 | C1-C2-C3-C4 -63°; C5-C6-B7-O8 -36°; C6-B7-O8-H35 -177°; C6-B7-O9-H36 3°; C6-C10-N11-S12 -161°; C2 on C3 equatorial; B7 on C6 axial; N11 on C10 equatorial | 0.00 |
| 2 | C1-C2-C3-C4 59°; C5-C6-B7-O8 -23°; C6-B7-O8-H35 5°; C6-B7-O9-H36 178°; C6-C10-N11-S12 160°; hydrogen bond N11-H···O9 2.17 Å; hydrogen bond N23-H···O13 2.16 Å | 7.77 |
| 3 | C1-C2-C3-C4 172°; C5-C6-B7-O8 -160°; C6-B7-O8-H35 -179°; C6-B7-O9-H36 179°; C6-C10-N11-S12 -168°; hydrogen bond N23-H···O14 2.29 Å | 7.85 |
| 4 | C1-C2-C3-C4 -68°; C5-C6-B7-O8 -161°; C6-B7-O8-H35 -178°; C6-B7-O9-H36 179°; C6-C10-N11-S12 -166° | 8.39 |
| 5 | C1-C2-C3-C4 171°; C5-C6-B7-O8 -35°; C6-B7-O8-H35 0°; C6-B7-O9-H36 9°; C6-C10-N11-S12 -63°; C2 on C3 equatorial; B7 on C6 axial; N11 on C10 equatorial | 8.74 |

NS(=O)(=O)c1nc(CS(=O)(=O)c2ncccc2CO)nnc1Cl:

| conformer | shape | energy above the lowest (kcal/mol) |
| --- | --- | --- |
| 1 | H24-N1-S2-O3 50°; N1-S2-C5-N6 113°; N6-C7-C8-S9 -68°; C7-C8-S9-O10 -165°; C8-S9-C12-N13 -58°; hydrogen bond N1-H···O19 2.02 Å; hydrogen bond O19-H···O11 1.98 Å | 0.00 |
| 2 | H24-N1-S2-O3 56°; N1-S2-C5-N6 -10°; N6-C7-C8-S9 53°; C7-C8-S9-O10 -75°; C8-S9-C12-N13 -99°; hydrogen bond N1-H···N13 2.27 Å; hydrogen bond O19-H···O11 2.00 Å | 1.52 |
| 3 | H24-N1-S2-O3 176°; N1-S2-C5-N6 -4°; N6-C7-C8-S9 -72°; C7-C8-S9-O10 -180°; C8-S9-C12-N13 -66°; hydrogen bond O19-H···O3 2.12 Å | 1.93 |
| 4 | H24-N1-S2-O3 139°; N1-S2-C5-N6 -121°; N6-C7-C8-S9 85°; C7-C8-S9-O10 -57°; C8-S9-C12-N13 66°; hydrogen bond O19-H···O10 1.92 Å | 3.53 |
| 5 | H24-N1-S2-O3 -130°; N1-S2-C5-N6 -123°; N6-C7-C8-S9 -91°; C7-C8-S9-O10 -176°; C8-S9-C12-N13 -68°; hydrogen bond O19-H···O11 1.95 Å | 4.33 |

CN(C)c1cn(CCO)nn1:

| conformer | shape | energy above the lowest (kcal/mol) |
| --- | --- | --- |
| 1 | C1-N2-C4-C5 -17°; C5-N6-C7-C8 -150°; N6-C7-C8-O9 -71°; C7-C8-O9-H23 60°; hydrogen bond O9-H···N10 2.07 Å | 0.00 |
| 2 | C1-N2-C4-C5 -17°; C5-N6-C7-C8 -89°; N6-C7-C8-O9 63°; C7-C8-O9-H23 -71° | 1.19 |
| 3 | C1-N2-C4-C5 151°; C5-N6-C7-C8 -54°; N6-C7-C8-O9 70°; C7-C8-O9-H23 74° | 2.76 |
| 4 | C1-N2-C4-C5 -17°; C5-N6-C7-C8 -89°; N6-C7-C8-O9 176°; C7-C8-O9-H23 173° | 2.98 |
| 5 | C1-N2-C4-C5 150°; C5-N6-C7-C8 -99°; N6-C7-C8-O9 177°; C7-C8-O9-H23 171° | 3.07 |